Reaction enthalpies from bond strengths, calculated (gas phase, 298.15 K, bond dissociation enthalpies in kJ/mol, ±2 kJ/mol)

COc1nccc(C(C)=O)n1 + chloromethane (CCl) → methane (C) + COc1ncc(Cl)c(C(C)=O)n1; broken H-C in COc1nccc(C(C)=O)n1 492.1, C-Cl in chloromethane (CCl) 349.7; formed H-C in methane (C) 438.0, C-Cl in COc1ncc(Cl)c(C(C)=O)n1 396.4; ΔH 841.8 - 834.4 = 7.4 kJ/mol